Isomers (calculated, isolated molecules, 298.15 K)

**C7H11N3O (±2 kJ/mol)**

isomer                enthalpy above the lowest of these (kJ/mol)
COc1c(N)cccc1NN       129.3
CC(=O)N1CCN(C#N)CC1   47.0
CCO[C@@H](C)c1cnncn1  158.9
NCc1cc(CO)cc(N)n1     0.0
COCNc1cccnc1N         41.1
COc1nccc(N(C)C)n1     34.2
CNNc1cnccc1OC         176.5
COc1cnc(N(C)C)cn1     91.0

**C8H17NO2Si (±2 kJ/mol)**

isomer                            enthalpy above the lowest of these (kJ/mol)
C[Si](C)(C)C1([N+](=O)[O-])CCCC1  192.3
C/N=C(\C[Si](C)(C)C)C(=O)OC       0.0
C[Si](C)(C[N+](=O)[O-])C1CCCC1    218.5
COCC[C@@](O)(C#N)[Si](C)(C)C      46.6
CCCC(=O)O/N=C\[Si](C)(C)C         96.4

**C9H17ClN2O2 (±1 kJ/mol)**

isomer                                  enthalpy above the lowest of these (kJ/mol)
CC(=O)N[C@@]1(Cl)[C@H](N)CCCC[C@@H]1O   6.7
CC(=O)N[C@@]1(Cl)[C@@H](N)CCCC[C@@H]1O  0.0
CC(=O)N[C@]1(Cl)[C@H](N)CCCC[C@@H]1O    1.2
CC(=O)N[C@@]1(Cl)[C@H](N)CCCC[C@H]1O    6.7